**Conformers, computed (gas phase, atoms numbered as in the SMILES, hydrogens last, from a machine-learned potential, ±0.4 kJ/mol)**

**O[C@H]1CC[C@@H]2CNC[C@@H]2C1**

conformer	shape	relative energy (kJ/mol)
1	H11-O1-C2-C3 58°; O1 on C2 equatorial; C6 on C5 equatorial; C8 on C9 axial	0.00
2	H11-O1-C2-C3 -63°; O1 on C2 equatorial; C6 on C5 equatorial; C8 on C9 axial	1.22
3	H11-O1-C2-C3 178°	10.75
4	H11-O1-C2-C3 57°	11.94
5	H11-O1-C2-C3 -55°	13.34

**CS[C@H]1C[C@H](S)CO1**

conformer	shape	relative energy (kJ/mol)
1	C1-S2-C3-C4 179°; C4-C5-S6-H16 -66°	0.00
2	C1-S2-C3-C4 -175°; C4-C5-S6-H16 -60°	3.20
3	C1-S2-C3-C4 -176°; C4-C5-S6-H16 173°	3.75
4	C1-S2-C3-C4 179°; C4-C5-S6-H16 70°	4.50
5	C1-S2-C3-C4 -58°; C4-C5-S6-H16 177°	10.16